Calculated enthalpies of isomers of C5H9FO2 (gas phase, 298.15 K, from a machine-learned potential, ±0.18 kcal/mol):

isomer: relative enthalpy (kcal/mol)
- COC/C=C\[C@H](O)F: 0.4
- COC/C=C/[C@H](O)F: 0.0